# Isomers (computed, gas phase, 298.15 K)

## C8H12O3S (±0.9 kJ/mol)

isomer,relative enthalpy (kJ/mol)
C=C[C@H](OC/C=C\C=O)[S@@](C)=O,11
C=C[C@H](OC/C=C\C=O)[S@](C)=O,14
C=C[C@H](OC/C=C/C=O)[S@@](C)=O,0
C=C[C@H](OC/C=C/C=O)[S@](C)=O,3

## C6H12N2O2 (±0.8 kJ/mol)

isomer,relative enthalpy (kJ/mol)
CC/C(=N/CC(N)=O)OC,13
CC/C(=N\CC(N)=O)OC,0

## C8H8O2 (±0.8 kJ/mol)

isomer,relative enthalpy (kJ/mol)
C#C[C@H]1C[C@@H](C=C)C(=O)O1,2
C#C[C@H]1C[C@H](C=C)C(=O)O1,0

## C9H15F2P (±0.9 kJ/mol)

isomer,relative enthalpy (kJ/mol)
CP(C)[C@H]1C[C@H]2C[C@@]2(C(F)F)C1,9
CP(C)[C@H]1C[C@@H]2C[C@]2(C(F)F)C1,0

## C11H8BrF4N3O2S (±1.3 kJ/mol)

isomer,relative enthalpy (kJ/mol)
N#Cc1ccc(OC(=O)[C@H]2NCS[C@@H]2Br)n1C(F)(F)C(F)F,1
N#Cc1ccc(OC(=O)[C@H]2NCS[C@H]2Br)n1C(F)(F)C(F)F,0

## C5H6O (±0.7 kJ/mol)

isomer,relative enthalpy (kJ/mol)
CC#C/C=C/O,15
CC#C/C=C\O,0

## C12H25N3O3S (±1.2 kJ/mol)

isomer,relative enthalpy (kJ/mol)
CCO[C@]12COC[C@H](O)[C@]1(CC)[C@H](NC)N[C@@H](S)N2,0
CCO[C@]12COC[C@H](O)[C@@]1(CC)[C@H](NC)N[C@H](S)N2,31
CCO[C@]12COC[C@H](O)[C@]1(CC)[C@@H](NC)N[C@@H](S)N2,0
CCO[C@]12COC[C@H](O)[C@@]1(CC)[C@H](NC)N[C@@H](S)N2,12

## C10H9NO2 (±2 kJ/mol)

isomer,relative enthalpy (kJ/mol)
N#Cc1ccc(C(=O)CCO)cc1,33
COc1ccc(CC(=O)C#N)cc1,108
N#CCC(=O)COc1ccccc1,89
C#CCC[C@](O)(C#N)c1ccco1,280
COC(=O)Cc1ccc(C#N)cc1,0
C#CC[C@](O)(C#N)Cc1ccco1,265